Computed conformers (isolated molecules, atoms numbered as in the SMILES, hydrogens last, ±0.1 kcal/mol)

**C#CCC[C@H](C=O)CN**

conformer: shape | relative energy (kcal/mol)
1: C2-C3-C4-C5 56°; C3-C4-C5-C6 -178°; C4-C5-C6-O7 -124°; C4-C5-C8-N9 53°; C5-C8-N9-H19 73° | 0.00
2: C2-C3-C4-C5 60°; C3-C4-C5-C6 -167°; C4-C5-C6-O7 -118°; C4-C5-C8-N9 -175°; C5-C8-N9-H19 -75° | 1.09
3: C2-C3-C4-C5 -61°; C3-C4-C5-C6 -69°; C4-C5-C6-O7 -13°; C4-C5-C8-N9 58°; C5-C8-N9-H19 58° | 1.38
4: C2-C3-C4-C5 -60°; C3-C4-C5-C6 -70°; C4-C5-C6-O7 -8°; C4-C5-C8-N9 55°; C5-C8-N9-H19 65° | 1.73
5: C2-C3-C4-C5 -62°; C3-C4-C5-C6 -70°; C4-C5-C6-O7 -9°; C4-C5-C8-N9 -67°; C5-C8-N9-H19 -56° | 1.84

**C#CCC[C@H](CN)CC#C**

1: C2-C3-C4-C5 56°; C3-C4-C5-C6 180°; C4-C5-C6-N7 180°; C5-C6-N7-H19 82°; C4-C5-C8-C9 60° | 0.00
2: C2-C3-C4-C5 -55°; C3-C4-C5-C6 -54°; C4-C5-C6-N7 -58°; C5-C6-N7-H19 -76°; C4-C5-C8-C9 -179° | 0.17
3: C2-C3-C4-C5 -56°; C3-C4-C5-C6 -54°; C4-C5-C6-N7 -46°; C5-C6-N7-H19 -64°; C4-C5-C8-C9 62° | 0.54
4: C2-C3-C4-C5 -55°; C3-C4-C5-C6 -59°; C4-C5-C6-N7 -178°; C5-C6-N7-H19 66°; C4-C5-C8-C9 67° | 0.88
5: C2-C3-C4-C5 59°; C3-C4-C5-C6 -169°; C4-C5-C6-N7 -60°; C5-C6-N7-H19 -162°; C4-C5-C8-C9 -175° | 0.94

**C#CCC[C@H](CN)CC#N**

1: C2-C3-C4-C5 57°; C3-C4-C5-C6 -172°; C4-C5-C6-N7 -62°; C5-C6-N7-H19 84°; C4-C5-C8-C9 -176° | 0.00
2: C2-C3-C4-C5 53°; C3-C4-C5-C6 -179°; C4-C5-C6-N7 -52°; C5-C6-N7-H19 173°; C4-C5-C8-C9 55° | 0.91
3: C2-C3-C4-C5 -65°; C3-C4-C5-C6 -152°; C4-C5-C6-N7 66°; C5-C6-N7-H19 76°; C4-C5-C8-C9 64° | 1.02
4: C2-C3-C4-C5 -60°; C3-C4-C5-C6 -145°; C4-C5-C6-N7 66°; C5-C6-N7-H19 73°; C4-C5-C8-C9 -172° | 1.03
5: C2-C3-C4-C5 172°; C3-C4-C5-C6 -176°; C4-C5-C6-N7 176°; C5-C6-N7-H19 -52°; C4-C5-C8-C9 60° | 1.60

**C#CCC[C@H](CN)N(C)C**

1: C2-C3-C4-C5 -65°; C3-C4-C5-C6 -77°; C4-C5-C6-N7 172°; C5-C6-N7-H19 172°; C4-C5-N8-C9 48° | 0.00
2: C2-C3-C4-C5 62°; C3-C4-C5-C6 -172°; C4-C5-C6-N7 68°; C5-C6-N7-H19 -176°; C4-C5-N8-C9 77° | 0.51
3: C2-C3-C4-C5 177°; C3-C4-C5-C6 -179°; C4-C5-C6-N7 69°; C5-C6-N7-H19 -62°; C4-C5-N8-C9 71° | 1.33
4: C2-C3-C4-C5 64°; C3-C4-C5-C6 -172°; C4-C5-C6-N7 174°; C5-C6-N7-H19 -170°; C4-C5-N8-C9 -145° | 1.38
5: C2-C3-C4-C5 -179°; C3-C4-C5-C6 -173°; C4-C5-C6-N7 177°; C5-C6-N7-H19 -65°; C4-C5-N8-C9 81° | 1.43

**C#CCC[C@H](CN)Oc1ccccc1**

1: C2-C3-C4-C5 68°; C3-C4-C5-C6 -175°; C4-C5-C6-N7 -178°; C5-C6-N7-H23 -61°; C4-C5-O8-C9 -126° | 0.00
2: C2-C3-C4-C5 69°; C3-C4-C5-C6 -173°; C4-C5-C6-N7 -178°; C5-C6-N7-H23 -62°; C4-C5-O8-C9 -112° | 0.06
3: C2-C3-C4-C5 175°; C3-C4-C5-C6 62°; C4-C5-C6-N7 174°; C5-C6-N7-H23 -61°; C4-C5-O8-C9 -78° | 1.01
4: C2-C3-C4-C5 -81°; C3-C4-C5-C6 60°; C4-C5-C6-N7 171°; C5-C6-N7-H23 64°; C4-C5-O8-C9 -78° | 1.30
5: C2-C3-C4-C5 -178°; C3-C4-C5-C6 -179°; C4-C5-C6-N7 -180°; C5-C6-N7-H23 -62°; C4-C5-O8-C9 -114° | 1.55

**C=C(C)[C@H](CN)CC(F)(F)F**

1: C1-C2-C4-C5 -113°; C2-C4-C5-N6 170°; C4-C5-N6-H20 -73°; C2-C4-C7-C8 -64°; C4-C7-C8-F9 69° | 0.00
2: C1-C2-C4-C5 -109°; C2-C4-C5-N6 62°; C4-C5-N6-H20 -177°; C2-C4-C7-C8 -64°; C4-C7-C8-F9 -171° | 0.05
3: C1-C2-C4-C5 65°; C2-C4-C5-N6 172°; C4-C5-N6-H20 -71°; C2-C4-C7-C8 -76°; C4-C7-C8-F9 -61° | 0.68
4: C1-C2-C4-C5 37°; C2-C4-C5-N6 59°; C4-C5-N6-H20 -69°; C2-C4-C7-C8 -165°; C4-C7-C8-F9 -69° | 0.90
5: C1-C2-C4-C5 -124°; C2-C4-C5-N6 49°; C4-C5-N6-H20 172°; C2-C4-C7-C8 -63°; C4-C7-C8-F9 -169° | 1.22